**Reaction energies (calculated, gas phase, 298.15 K, machine-learned potential, ±0.03 eV)**

reaction: reaction enthalpy (eV)
O=C(OO)C1CC(S)CO1 + ClCl (chlorine) = O=C(OO)C1OCC(S)C1Cl + Cl (hydrogen chloride): -1.213